## Bond lengths and angles of C[P@](CO)c1c(NO)cc(Br)c(S(=O)(=O)Nc2nnco2)c1Cl (calculated, isolated molecules, atoms numbered as in the SMILES, hydrogens last)

bond,length (Å)
C1-P2,1.829
P2-C3,1.853
C3-O4,1.420
P2-C5,1.842
C5:C6,1.415
C6-N7,1.390
N7-O8,1.411
C6:C9,1.391
C9:C10,1.384
C10-Br11,1.884
C10:C12,1.405
C12-S13,1.782
S13=O14,1.415
S13=O15,1.419
S13-N16,1.681
N16-C17,1.380
C17:N18,1.291
N18:N19,1.404
N19:C20,1.284
C20:O21,1.360
C12:C22,1.412
C22-Cl23,1.732
C22:C5,1.394
O21:C17,1.346
C1-H24,1.089
C1-H25,1.088
C1-H26,1.090
C3-H27,1.094
C3-H28,1.086
O4-H29,0.960
N7-H30,1.014
O8-H31,0.961
C9-H32,1.077
N16-H33,1.012
C20-H34,1.074

angle,value (degrees)
C1-P2-C3,103.6
C1-P2-C5,102.4
C3-P2-C5,107.1
P2-C3-O4,108.5
P2-C5-C6,115.8
P2-C5-C22,127.5
C6-C5-C22,116.6
C5-C6-N7,119.6
C5-C6-C9,120.8
N7-C6-C9,119.5
C6-N7-O8,113.4
C6-C9-C10,120.7
C9-C10-Br11,113.8
C9-C10-C12,121.0